Calculated effects of one substituent (gas phase, 298.15 K, ±2 kJ/mol)

**Bond dissociation enthalpy**

| substituent | molecule | product | bond dissociation enthalpy (kJ/mol) |
| --- | --- | --- | --- |
| vinyl | C=CCCOOC | C=C[CH]COOC + [H] | 362.8 |
| ethynyl | C#CCCOOC | C#C[CH]COOC + [H] | 378.9 |
| hydroxy | COOCCO | COOC[CH]O + [H] | 396.3 |
| carboxy | COOCCC(=O)O | COOC[CH]C(=O)O + [H] | 401.3 |
| methoxycarbonyl | COOCCC(=O)OC | COOC[CH]C(=O)OC + [H] | 402.7 |
| tert-butyl | COOCCC(C)(C)C | COOC[CH]C(C)(C)C + [H] | 414.9 |
| isopropyl | COOCCC(C)C | COOC[CH]C(C)C + [H] | 416.9 |
| H | CCOOC | [CH2]COOC + [H] | 429.9 |

| substituent | molecule | product | bond dissociation enthalpy (kJ/mol) |
| --- | --- | --- | --- |
| ethyl | CCc1ccc(CCl)cc1 | CCc1[c]cc(CCl)cc1 + [H] | 471.5 |
| methoxy | COc1ccc(CCl)cc1 | COc1[c]cc(CCl)cc1 + [H] | 471.6 |
| aminomethyl | NCc1ccc(CCl)cc1 | NCc1[c]cc(CCl)cc1 + [H] | 471.7 |
| H | chloromethylbenzene, ClCc1ccccc1 | ClCc1c[c]ccc1 + [H] | 472.2 |
| acetoxy | CC(=O)Oc1ccc(CCl)cc1 | CC(=O)Oc1[c]cc(CCl)cc1 + [H] | 476.2 |
| trifluoromethyl | FC(F)(F)c1ccc(CCl)cc1 | FC(F)(F)c1[c]cc(CCl)cc1 + [H] | 478.5 |
| cyano | N#Cc1ccc(CCl)cc1 | N#Cc1[c]cc(CCl)cc1 + [H] | 480.0 |
| nitro | O=[N+]([O-])c1ccc(CCl)cc1 | O=[N+]([O-])c1[c]cc(CCl)cc1 + [H] | 484.3 |

**Proton affinity**

| substituent | molecule | product | proton affinity (kJ/mol) |
| --- | --- | --- | --- |
| fluoromethyl | O=C(C[SiH3])OC(=O)CCF | O=C(CCF)OC(=[OH+])C[SiH3] | 845.7 |
| formyl | O=CCC(=O)OC(=O)C[SiH3] | O=CCC(=O)OC(=[OH+])C[SiH3] | 849.9 |
| H | CC(=O)OC(=O)C[SiH3] | CC(=O)OC(=[OH+])C[SiH3] | 851.1 |
| oxiranyl | O=C(C[SiH3])OC(=O)CC1CO1 | O=C(CC1CO1)OC(=[OH+])C[SiH3] | 859.0 |
| isopropyl | CC(C)CC(=O)OC(=O)C[SiH3] | CC(C)CC(=O)OC(=[OH+])C[SiH3] | 862.0 |
| benzyl | O=C(C[SiH3])OC(=O)CCc1ccccc1 | O=C(CCc1ccccc1)OC(=[OH+])C[SiH3] | 867.7 |